# Computed heats of reaction (gas phase, 298.15 K, ±0.03 eV)

| reaction | heat of reaction (eV) | Gibbs energy of reaction (eV) |
| --- | --- | --- |
| N=CCC(F)F + ClCl = N=CCC(F)(F)Cl + Cl | -1.284 | -1.244 |
| N=CCC(F)F + [H][H] = NCCC(F)F | -1.043 | -0.657 |
| N=CCC(F)F + C = CCC=N + FCF | 0.368 | 0.317 |
| N=CCC(F)F + C = C=N + CCC(F)F | 0.288 | 0.230 |
| CNC(=O)NC[N+](=O)[O-] + 3 [H][H] = CNC(=O)NCN + 2 O | -4.562 | -4.398 |
| CNC(=O)NC[N+](=O)[O-] + ClCl = O=C(NCCl)NC[N+](=O)[O-] + Cl | -1.267 | -1.198 |
| CNC(=O)NC[N+](=O)[O-] + ClCl = CNC(=O)NC(Cl)[N+](=O)[O-] + Cl | -1.041 | -1.017 |
| CNC(=O)NC[N+](=O)[O-] + O = CNC(=O)O + NC[N+](=O)[O-] | 0.110 | 0.036 |
| CCC1SC1NC(C)=O + ClCl = CCC1SC1(Cl)NC(C)=O + Cl | -1.172 | -1.122 |
| CCC1SC1NC(C)=O + C = CC + CCC1SC1NC=O | 0.397 | 0.391 |
| CCC1SC1NC(C)=O + ClCl = CC(=O)NC1SC1CCCl + Cl | -1.227 | -1.210 |
| CCC1SC1NC(C)=O + O = CC(=O)O + CCC1SC1N | 0.081 | 0.047 |
| COCC(C)C1CC1 + ClCl = CC(COCCl)C1CC1 + Cl | -1.415 | -1.383 |
| COCC(C)C1CC1 + C = CC(C)C1CC1 + COC | 0.245 | 0.185 |
| COCC(C)C1CC1 + C = CC + COCCC1CC1 | 0.198 | 0.154 |
| COCC(C)C1CC1 + ClCl = COC(Cl)C(C)C1CC1 + Cl | -1.521 | -1.483 |